# Enthalpies of isomers, calculated (gas phase, 298.15 K)

## C9H13N5O2S2 (±0.3 kcal/mol)

isomer: enthalpy above the lowest of these (kcal/mol)
CN(C)[C@H]1SN[C@@H](Sc2nccnn2)[C@H]1C(=O)O: 4.4
CN(C)[C@H]1SN[C@@H](Sc2nccnn2)[C@@H]1C(=O)O: 0.4
CN(C)[C@H]1SN[C@H](Sc2nccnn2)[C@H]1C(=O)O: 0.2
CN(C)[C@H]1SN[C@H](Sc2nccnn2)[C@@H]1C(=O)O: 0.0

## C9H17F3NO3PS (±0.3 kcal/mol)

C[C@H](CO)S[C@@]1(OC(F)(F)F)O[C@@]1(N)CP(C)C: 3.1
C[C@H](CO)S[C@]1(OC(F)(F)F)O[C@@]1(N)CP(C)C: 2.8
C[C@H](CO)S[C@]1(OC(F)(F)F)O[C@]1(N)CP(C)C: 1.0
C[C@H](CO)S[C@@]1(OC(F)(F)F)O[C@]1(N)CP(C)C: 0.0

## C7H14N2Si (±0.2 kcal/mol)

C[Si](C)(C)C/N=C\CC#N: 2.9
C[Si](C)(C)C/N=C/CC#N: 0.0

## C6H5N3O (±0.2 kcal/mol)

C#C[C@H]1c2nonc2[C@@H]1N: 0.8
C#C[C@H]1c2nonc2[C@H]1N: 0.0

## CH3NO2 (±0.2 kcal/mol)

N/C=[O+]\[O-]: 104.7
CON=O (methyl nitrite): 88.9
C[N+](=O)[O-] (nitromethane): 86.1
O/C=N\O: 59.1
NC(=O)O: 0.0

## C8H12O5S (±0.2 kcal/mol)

C=C[C@H](OC/C=C\S(C)(=O)=O)C(=O)O: 1.8
C=C[C@H](OC/C=C/S(C)(=O)=O)C(=O)O: 0.0

## C4H5N3 (±0.3 kcal/mol)

C=C/C=C/N=[N+]=[N-]: 44.2
N#C/C=C\C=N\N: 21.6
CC(N)(C#N)C#N: 0.0

## C3H8B2O5 (±0.5 kcal/mol)

OB(O)/C=C(\O)CB(O)O: 8.7
O=C(CB(O)O)CB(O)O: 0.0